Bond dissociation enthalpy by substituent, calculated (gas phase, 298.15 K, ±2 kJ/mol)

| substituent | molecule | product | bond dissociation enthalpy (kJ/mol) |
| --- | --- | --- | --- |
| H | C[Si](C)(C)CC(=O)CO | [CH2][Si](C)(C)C + O=[C]CO | 370 |
| 4-fluorophenyl | C[Si](C)(C)CC(=O)C(O)c1ccc(F)cc1 | [CH2][Si](C)(C)C + O=[C]C(O)c1ccc(F)cc1 | 376 |
| 4-methoxyphenyl | COc1ccc(C(O)C(=O)C[Si](C)(C)C)cc1 | COc1ccc(C(O)[C]=O)cc1 + [CH2][Si](C)(C)C | 378 |
| 4-cyanophenyl | C[Si](C)(C)CC(=O)C(O)c1ccc(C#N)cc1 | [CH2][Si](C)(C)C + N#Cc1ccc(C(O)[C]=O)cc1 | 379 |
| carboxy | C[Si](C)(C)CC(=O)C(O)C(=O)O | [CH2][Si](C)(C)C + O=[C]C(O)C(=O)O | 384 |
| methylsulfonyl | C[Si](C)(C)CC(=O)C(O)S(C)(=O)=O | [CH2][Si](C)(C)C + CS(=O)(=O)C(O)[C]=O | 388 |

| substituent | molecule | product | bond dissociation enthalpy (kJ/mol) |
| --- | --- | --- | --- |
| vinyl | C=CC(C)CSC | C=C[CH]C + [CH2]SC | 276 |
| phenyl | CSCC(C)c1ccccc1 | [CH2]SC + C[CH]c1ccccc1 | 290 |
| ethynyl | C#CC(C)CSC | C#C[CH]C + [CH2]SC | 292 |
| formyl | CSCC(C)C=O | [CH2]SC + C[CH]C=O | 295 |
| acetyl | CSCC(C)C(C)=O | [CH2]SC + C[CH]C(C)=O | 302 |
| dimethylamino | CSCC(C)N(C)C | [CH2]SC + C[CH]N(C)C | 304 |
| cyano | CSCC(C)C#N | [CH2]SC + C[CH]C#N | 306 |
| carboxy | CSCC(C)C(=O)O | [CH2]SC + C[CH]C(=O)O | 310 |
| methoxycarbonyl | COC(=O)C(C)CSC | C[CH]C(=O)OC + [CH2]SC | 312 |
| methylthio | CSCC(C)SC | [CH2]SC + C[CH]SC | 313 |
| carbamoyl | CSCC(C)C(N)=O | [CH2]SC + C[CH]C(N)=O | 316 |
| amino | CSCC(C)N | [CH2]SC + C[CH]N | 319 |
| mercapto | CSCC(C)S | [CH2]SC + C[CH]S | 320 |
| acetamido | CSCC(C)NC(C)=O | [CH2]SC + C[CH]NC(C)=O | 321 |
| methoxy | COC(C)CSC | C[CH]OC + [CH2]SC | 325 |
| nitro | CSCC(C)[N+](=O)[O-] | [CH2]SC + C[CH][N+](=O)[O-] | 328 |
| tert-butyl | CSCC(C)C(C)(C)C | [CH2]SC + C[CH]C(C)(C)C | 330 |
| dimethylphosphoryl | CSCC(C)P(C)(C)=O | [CH2]SC + C[CH]P(C)(C)=O | 330 |
| cyclopropyl | CSCC(C)C1CC1 | [CH2]SC + C[CH]C1CC1 | 331 |
| isopropyl | CSCC(C)C(C)C | [CH2]SC + C[CH]C(C)C | 332 |
| ethyl | CCC(C)CSC | C[CH]CC + [CH2]SC | 335 |
| methyl | CSCC(C)C | [CH2]SC + C[CH]C | 336 |
| chloro | CSCC(C)Cl | [CH2]SC + C[CH]Cl | 336 |
| hydroxy | CSCC(C)O | [CH2]SC + C[CH]O | 338 |
| H | CCCSC | [CH2]C + [CH2]SC | 339 |
| aminomethyl | CSCC(C)CN | [CH2]SC + C[CH]CN | 339 |
| benzyl | CSCC(C)Cc1ccccc1 | [CH2]SC + C[CH]Cc1ccccc1 | 340 |
| bromo | CSCC(C)Br | [CH2]SC + C[CH]Br | 341 |
| methylsulfonyl | CSCC(C)S(C)(=O)=O | [CH2]SC + C[CH]S(C)(=O)=O | 343 |
| acetoxy | CSCC(C)OC(C)=O | [CH2]SC + C[CH]OC(C)=O | 343 |
| trifluoromethyl | CSCC(C)C(F)(F)F | [CH2]SC + C[CH]C(F)(F)F | 344 |
| hydroxymethyl | CSCC(C)CO | [CH2]SC + C[CH]CO | 344 |
| fluoro | CSCC(C)F | [CH2]SC + C[CH]F | 347 |

| substituent | molecule | product | bond dissociation enthalpy (kJ/mol) |
| --- | --- | --- | --- |
| 4-aminophenyl | Nc1ccc(CC(CC(=O)O)C(=O)O)cc1 | Nc1ccc([CH]C(CC(=O)O)C(=O)O)cc1 + [H] | 371 |
| dimethylamino | CN(C)CC(CC(=O)O)C(=O)O | CN(C)[CH]C(CC(=O)O)C(=O)O + [H] | 395 |
| carboxy | O=C(O)CC(CC(=O)O)C(=O)O | O=C(O)[CH]C(CC(=O)O)C(=O)O + [H] | 397 |
| dihydroxyboryl | O=C(O)CC(CB(O)O)C(=O)O | O=C(O)CC([CH]B(O)O)C(=O)O + [H] | 399 |
| allyl | C=CCCC(CC(=O)O)C(=O)O | C=CC[CH]C(CC(=O)O)C(=O)O + [H] | 419 |
| fluoro | O=C(O)CC(CF)C(=O)O | O=C(O)CC([CH]F)C(=O)O + [H] | 422 |
| H | CC(CC(=O)O)C(=O)O | [CH2]C(CC(=O)O)C(=O)O + [H] | 435 |